**Enthalpies of isomers (computed, gas phase, 298.15 K, ±0.013 eV)**

**C16H26N4OS**

isomer,ΔH relative to the lowest isomer listed (eV)
C[C@@H]1C[C@@H](C)[C@@H](CSc2ncnc3c2[C@H](N)CN3)C[C@H]1CO,0.000
C[C@@H]1C[C@@H](C)[C@@H](CSc2ncnc3c2[C@H](N)CN3)C[C@@H]1CO,0.082
C[C@@H]1C[C@H](C)[C@@H](CO)C[C@@H]1CSc1ncnc2c1[C@@H](N)CN2,0.146
C[C@@H]1C[C@@H](C)[C@H](CSc2ncnc3c2[C@@H](N)CN3)C[C@H]1CO,0.150

**C11H15N3O2S**

isomer,ΔH relative to the lowest isomer listed (eV)
N#CN(C(=O)N[C@@H]1C[C@@H]2CS[C@@H]21)[C@@H]1CCOC1,0.000
N#CN(C(=O)N[C@@H]1C[C@@H]2CS[C@@H]21)[C@H]1CCOC1,0.003